Effects of one substituent (computed, isolated molecules, 298.15 K, ±0.02 eV):

Bond dissociation enthalpy:

substituent: molecule; product; bond dissociation enthalpy (eV)
phenyl: NCCC(=O)c1ccccc1; NC[CH]C(=O)c1ccccc1 + [H]; 4.053
fluoromethyl: NCCC(=O)CF; NC[CH]C(=O)CF + [H]; 3.987
dimethylamino: CN(C)C(=O)CCN; CN(C)C(=O)[CH]CN + [H]; 4.172
hydroxymethyl: NCCC(=O)CO; NC[CH]C(=O)CO + [H]; 4.055
cyanomethyl: N#CCC(=O)CCN; N#CCC(=O)[CH]CN + [H]; 4.038
H: NCCC=O; NC[CH]C=O + [H]; 4.008
chloro: NCCC(=O)Cl; NC[CH]C(=O)Cl + [H]; 4.094
propargyl: C#CCC(=O)CCN; C#CCC(=O)[CH]CN + [H]; 4.080
vinyl: C=CC(=O)CCN; C=CC(=O)[CH]CN + [H]; 4.043
methoxy: COC(=O)CCN; COC(=O)[CH]CN + [H]; 4.139
chloromethyl: NCCC(=O)CCl; NC[CH]C(=O)CCl + [H]; 4.033
acetyl: CC(=O)C(=O)CCN; CC(=O)C(=O)[CH]CN + [H]; 3.985
amino: NCCC(N)=O; NC[CH]C(N)=O + [H]; 4.163
mercapto: NCCC(=O)S; NC[CH]C(=O)S + [H]; 4.071
phenoxy: NCCC(=O)Oc1ccccc1; NC[CH]C(=O)Oc1ccccc1 + [H]; 4.135

substituent: molecule; product; bond dissociation enthalpy (eV)
H: (2-hydroxyethyl)benzene, OCCc1ccccc1; OCCc1[c]cccc1 + [H]; 4.880
methyl: Cc1ccc(CCO)cc1; Cc1c[c]c(CCO)cc1 + [H]; 4.873
fluoromethyl: OCCc1ccc(CF)cc1; OCCc1[c]cc(CF)cc1 + [H]; 4.894
carbamoyl: NC(=O)c1ccc(CCO)cc1; NC(=O)c1c[c]c(CCO)cc1 + [H]; 4.888
amino: Nc1ccc(CCO)cc1; Nc1c[c]c(CCO)cc1 + [H]; 4.871
cyclobutyl: OCCc1ccc(C2CCC2)cc1; OCCc1[c]cc(C2CCC2)cc1 + [H]; 4.870
allyl: C=CCc1ccc(CCO)cc1; C=CCc1c[c]c(CCO)cc1 + [H]; 4.883

Proton affinity:

substituent: molecule; product; proton affinity (eV)
hydroxy: O=C(O)C1CN(O)CCO1; O=C(O)C1C[NH+](O)CCO1; 9.342
hydroxymethyl: O=C(O)C1CN(CO)CCO1; O=C(O)C1C[NH+](CO)CCO1; 9.721
aminomethyl: NCN1CCOC(C(=O)O)C1; NC[NH+]1CCOC(C(=O)O)C1; 9.754
dimethylamino: CN(C)N1CCOC(C(=O)O)C1; CN(C)[NH+]1CCOC(C(=O)O)C1; 9.816
ethyl: CCN1CCOC(C(=O)O)C1; CC[NH+]1CCOC(C(=O)O)C1; 9.936
cyano: N#CN1CCOC(C(=O)O)C1; N#C[NH+]1CCOC(C(=O)O)C1; 8.234
mercapto: O=C(O)C1CN(S)CCO1; O=C(O)C1C[NH+](S)CCO1; 9.325
H: O=C(O)C1CNCCO1; O=C(O)C1C[NH2+]CCO1; 9.686
acetamido: CC(=O)NN1CCOC(C(=O)O)C1; CC(=O)N[NH+]1CCOC(C(=O)O)C1; 9.591
cyclopropyl: O=C(O)C1CN(C2CC2)CCO1; O=C(O)C1C[NH+](C2CC2)CCO1; 9.859
acetoxy: CC(=O)ON1CCOC(C(=O)O)C1; CC(=O)O[NH+]1CCOC(C(=O)O)C1; 9.554
bromo: O=C(O)C1CN(Br)CCO1; O=C(O)C1C[NH+](Br)CCO1; 9.290
isopropyl: CC(C)N1CCOC(C(=O)O)C1; CC(C)[NH+]1CCOC(C(=O)O)C1; 10.029
fluoro: O=C(O)C1CN(F)CCO1; O=C(O)C1C[NH+](F)CCO1; 9.037
phenyl: O=C(O)C1CN(c2ccccc2)CCO1; O=C(O)C1C[NH+](c2ccccc2)CCO1; 9.823
ethynyl: C#CN1CCOC(C(=O)O)C1; C#C[NH+]1CCOC(C(=O)O)C1; 9.120
vinyl: C=CN1CCOC(C(=O)O)C1; C=C[NH+]1CCOC(C(=O)O)C1; 9.567
amino: NN1CCOC(C(=O)O)C1; N[NH+]1CCOC(C(=O)O)C1; 9.617
methoxy: CON1CCOC(C(=O)O)C1; CO[NH+]1CCOC(C(=O)O)C1; 9.394
methyl: CN1CCOC(C(=O)O)C1; C[NH+]1CCOC(C(=O)O)C1; 9.841
methylthio: CSN1CCOC(C(=O)O)C1; CS[NH+]1CCOC(C(=O)O)C1; 9.463
chloro: O=C(O)C1CN(Cl)CCO1; O=C(O)C1C[NH+](Cl)CCO1; 9.172
benzyl: O=C(O)C1CN(Cc2ccccc2)CCO1; O=C(O)C1C[NH+](Cc2ccccc2)CCO1; 10.006
tert-butyl: CC(C)(C)N1CCOC(C(=O)O)C1; CC(C)(C)[NH+]1CCOC(C(=O)O)C1; 10.103
trifluoromethyl: O=C(O)C1CN(C(F)(F)F)CCO1; O=C(O)C1C[NH+](C(F)(F)F)CCO1; 8.920
nitro: O=C(O)C1CN([N+](=O)[O-])CCO1; O=C(O)C1C[NH+]([N+](=O)[O-])CCO1; 8.601